## Computed geometry (isolated molecules, Å, at the energy minimum)

17
C7H7F2N
C -2.1673 1.2424 0.8436
H -0.4332 -0.9222 0.5232
N 1.8366 -1.0821 -0.7500
H -2.9326 1.5722 0.1368
H -3.2773 -1.8856 2.5348
H -2.0802 2.0437 1.5812
C -0.1219 -0.0038 0.0438
C -0.8599 1.1083 0.1179
C 1.1364 -0.0174 -0.6823
C -2.6150 0.0223 1.5076
H -0.5098 2.0085 -0.3760
F 3.4399 0.2070 -1.8674
F 4.0420 -1.5036 -0.6747
H 1.4514 0.9125 -1.1565
C -2.9659 -0.9936 2.0509
C 3.0561 -1.0420 -1.4719
H 3.0008 -1.6667 -2.3609

Structure: C#CC/C=C/C=N/C(F)F

17
C7H7F2N
C -0.2404 1.1867 -0.0942
H 0.2073 2.1640 -0.2270
C -1.1510 2.2949 3.0764
H -1.9418 0.1894 0.7943
H -0.9927 2.7318 4.0308
H 2.5196 -1.6710 -0.9898
H 1.3091 0.3078 -1.1648
C -1.3409 1.7932 1.9981
C 0.3960 0.1274 -0.6161
C -0.0656 -1.2525 -0.4936
H -1.0044 -1.4164 0.0246
N 0.5086 -2.3150 -0.9166
H -2.2688 1.7747 0.1275
C -1.5299 1.1888 0.6786
F 2.2193 -3.4080 -1.8832
F 1.6169 -1.5156 -2.7622
C 1.7588 -2.1803 -1.5827

Structure: C#CC/C=C\C=N/C(F)F